Calculated bond dissociation enthalpies (isolated molecules, 298.15 K, ±2 kJ/mol)

**CC(=O)c1cccc(CCC(=O)O)c1**

| bond | radicals formed | bond dissociation enthalpy (kJ/mol) |
| --- | --- | --- |
| C-H | CC(=O)c1c[c]cc(CCC(=O)O)c1 + [H] (hydrogen atom) | 471.1 |
| C-H | CC(=O)c1cc[c]c(CCC(=O)O)c1 + [H] (hydrogen atom) | 470.5 |
| C-H | CC(=O)c1[c]ccc(CCC(=O)O)c1 + [H] (hydrogen atom) | 469.4 |
| C-H | CC(=O)c1[c]c(CCC(=O)O)ccc1 + [H] (hydrogen atom) | 468.5 |
| O-H | CC(=O)c1cccc(CCC([O])=O)c1 + [H] (hydrogen atom) | 460.4 |
| C-O | CC(=O)c1cccc(CC[C]=O)c1 + [OH] (hydroxyl radical) | 459.9 |
| C-C | CC(=O)c1c[c]ccc1 + [CH2]CC(=O)O | 433.6 |
| C-C | C[C]=O (acetyl radical) + O=C(O)CCc1c[c]ccc1 | 411.1 |
| C-H | [CH2]C(=O)c1cccc(CCC(=O)O)c1 + [H] (hydrogen atom) | 403.8 |
| C-H | CC(=O)c1cccc(C[CH]C(=O)O)c1 + [H] (hydrogen atom) | 394.7 |
| C-C | [CH2]Cc1cccc(C(C)=O)c1 + O=[C]O | 393.0 |
| C-H | CC(=O)c1cccc([CH]CC(=O)O)c1 + [H] (hydrogen atom) | 372.4 |
| C-C | [CH3] (methyl radical) + O=[C]c1cccc(CCC(=O)O)c1 | 356.1 |
| C-C | [CH2]c1cccc(C(C)=O)c1 + [CH2]C(=O)O | 313.4 |

**CC(C)(C)Cc1cccc(C=[N+]=[N-])c1**

| bond | radicals formed | bond dissociation enthalpy (kJ/mol) |
| --- | --- | --- |
| C-H | CC(C)(C)Cc1cc[c]c(C=[N+]=[N-])c1 + [H] (hydrogen atom) | 474.3 |
| C-H | CC(C)(C)Cc1[c]ccc(C=[N+]=[N-])c1 + [H] (hydrogen atom) | 473.0 |
| C-H | CC(C)(C)Cc1[c]c(C=[N+]=[N-])ccc1 + [H] (hydrogen atom) | 471.3 |
| C-H | CC(C)(C)Cc1c[c]cc(C=[N+]=[N-])c1 + [H] (hydrogen atom) | 470.4 |
| C-C | CC(C)(C)Cc1c[c]ccc1 + [CH]=[N+]=[N-] | 435.4 |
| C-C | [CH2]C(C)(C)C + [N-]=[N+]=Cc1c[c]ccc1 | 434.0 |
| C-H | [CH2]C(C)(C)Cc1cccc(C=[N+]=[N-])c1 + [H] (hydrogen atom) | 428.1 |
| C-H | CC(C)(C)Cc1cccc([C]=[N+]=[N-])c1 + [H] (hydrogen atom) | 392.3 |
| C-H | CC(C)(C)[CH]c1cccc(C=[N+]=[N-])c1 + [H] (hydrogen atom) | 383.2 |
| C-C | [CH3] (methyl radical) + C[C](C)Cc1cccc(C=[N+]=[N-])c1 | 364.6 |
| C-C | C[C](C)C (tert-butyl radical) + [CH2]c1cccc(C=[N+]=[N-])c1 | 315.0 |